Deprotonation enthalpies, computed (isolated molecules, 298.15 K, from a machine-learned potential, ±0.4 kcal/mol)

CSc1coc(O)n1

ion formed	atom	deprotonation enthalpy (kcal/mol)
CSc1coc([O-])n1	O	328.7

formamide (NC=O)

ion formed	atom	deprotonation enthalpy (kcal/mol)
[NH-]C=O	N	360.9